# Bond strengths of FCPc1ccco1, calculated (gas phase, 298.15 K, machine-learned potential, ±1.9 kJ/mol)

bond	radicals formed	bond dissociation enthalpy (kJ/mol)
C-H	FCPc1[c]cco1 + [H]	502.5
C-H	FCPc1c[c]co1 + [H]	500.8
C-H	FCPc1cc[c]o1 + [H]	498.8
C-F	[F] + [CH2]Pc1ccco1	438.1
C-H	F[CH]Pc1ccco1 + [H]	403.9
C-P	FC[PH] + [c]1ccco1	391.1
P-H	FC[P]c1ccco1 + [H]	318.7
C-P	[CH2]F + [PH]c1ccco1	269.2